# Vibrations of C[Si](C)(C)[C@H]1N[C@H]1c1ccc(C(F)(F)F)cc1, C12H16F3NSi (calculated, isolated molecules, harmonic)

Harmonic vibrations (cm^-1): 8, 23, 33, 52, 92, 103, 138, 154, 157, 167, 187, 195, 203, 226, 230, 238, 295, 326, 360, 400, 411, 457, 492, 531, 572, 587, 599, 638, 643, 666, 680, 702, 706, 734, 759, 770, 784, 805, 856, 859, 865, 866, 876, 876, 941, 959, 981, 998, 1037, 1062, 1089, 1124, 1156, 1164, 1174, 1200, 1204, 1237, 1266, 1286, 1286, 1294, 1333, 1337, 1358, 1367, 1432, 1450, 1456, 1460, 1461, 1468, 1471, 1478, 1562, 1626, 1669, 3025, 3026, 3030, 3083, 3107, 3109, 3110, 3111, 3112, 3125, 3127, 3177, 3202, 3206, 3216, 3515
Zero-point energy: 161.5 kcal/mol
Entropy at 298.15 K (vibrations below 60 cm^-1 counted as 60): 578.4 J/(mol K)
Rotational constants (GHz): 0.869, 0.205, 0.194